Conformers, calculated (gas phase, atoms numbered as in the SMILES, hydrogens last, machine-learned potential, ±0.4 kJ/mol)

**CC(=O)Oc1ccncc1C(C)C**

conformer: shape | ΔE (kJ/mol)
1: C1-C2-O4-C5 178°; C2-O4-C5-C6 107°; C9-C10-C11-C12 -65° | 0.00
2: C1-C2-O4-C5 177°; C2-O4-C5-C6 -66°; C9-C10-C11-C12 -116° | 2.65
3: C1-C2-O4-C5 3°; C2-O4-C5-C6 -94°; C9-C10-C11-C12 22° | 17.13
4: C1-C2-O4-C5 4°; C2-O4-C5-C6 75°; C9-C10-C11-C12 -119° | 18.43

**CC(=O)Oc1ccncc1C(F)(F)F**

1: C1-C2-O4-C5 -176°; C2-O4-C5-C6 -69°; C9-C10-C11-F12 -115° | 0.00
2: C1-C2-O4-C5 176°; C2-O4-C5-C6 75°; C9-C10-C11-F12 -125° | 0.15
3: C1-C2-O4-C5 174°; C2-O4-C5-C6 114°; C9-C10-C11-F12 42° | 6.84
4: C1-C2-O4-C5 5°; C2-O4-C5-C6 81°; C9-C10-C11-F12 -4° | 21.18